## Electron affinities of radicals, calculated (isolated molecules, 298.15 K, machine-learned potential, ±0.5 kcal/mol)

radical: anion, electron affinity (kcal/mol)
[NH]Cc1ccc(C2CC2)s1: [NH-]Cc1ccc(C2CC2)s1, 26.2
[NH]Cc1ccc(-c2cccs2)s1: [NH-]Cc1ccc(-c2cccs2)s1, 29.3